# Reaction thermochemistry, calculated (gas phase, 298.15 K, machine-learned potential, ±0.6 kcal/mol)

| reaction | ΔH (kcal/mol) | ΔG (kcal/mol) |
| --- | --- | --- |
| N#CCNC(=O)C(N)F + ClCl -> N#CC(Cl)NC(=O)C(N)F + Cl | -24.9 | -24.1 |
| N#CCNC(=O)C(N)F + C -> CC(N)F + N#CCNC=O | 3.6 | 1.6 |
| N#CCNC(=O)C(N)F + O -> N#CCN + NC(F)C(=O)O | 5.1 | 3.9 |
| N#CCNC(=O)C(N)F + C -> CC#N + CNC(=O)C(N)F | -2.1 | -3.8 |
| N#Cc1ccc(Br)s1 + C -> C#N + Cc1ccc(Br)s1 | 6.4 | 5.5 |
| N#Cc1ccc(Br)s1 + ClCl -> N#Cc1cc(Cl)c(Br)s1 + Cl | -25.9 | -25.4 |
| N#Cc1ccc(Br)s1 + O[N+](=O)[O-] -> N#Cc1sc(Br)cc1[N+](=O)[O-] + O | -22.4 | -21.1 |
| N#Cc1ccc(Br)s1 + O[N+](=O)[O-] -> N#Cc1cc([N+](=O)[O-])c(Br)s1 + O | -22.2 | -20.8 |
| CC(=O)OCC(O)CF -> CC(=O)OC=CCF + O | 11.9 | -0.3 |
| CC(=O)OCC(O)CF -> CC(=O)OCC=CF + O | 12.0 | 0.1 |
| CC(=O)OCC(O)CF + C -> CC + O=COCC(O)CF | 11.3 | 10.5 |
| CC(=O)OCC(O)CF -> CC(=O)OCC(=O)CF + [H][H] | 19.3 | 9.9 |
| CC(=O)N(C)CO + O -> CC(=O)O + CNCO | 5.8 | 4.0 |
| CC(=O)N(C)CO -> CC(=O)N(C)C=O + [H][H] | 7.9 | -0.6 |
| CC(=O)N(C)CO + ClCl -> CC(=O)N(C)C(O)Cl + Cl | -32.8 | -31.7 |
| CC(=O)N(C)CO + ClCl -> CN(CO)C(=O)CCl + Cl | -24.2 | -23.8 |